Vibrations (calculated, isolated molecules, harmonic)

O=C(N[C@@H]1C[C@@H]2N[C@@H]2O1)N[C@H](O)c1nnon1, C7H10N6O4

Harmonic vibrations (cm^-1): 25, 34, 46, 56, 104, 116, 121, 168, 212, 258, 296, 330, 363, 416, 452, 470, 513, 525, 566, 636, 656, 667, 680, 700, 702, 772, 788, 796, 812, 843, 858, 898, 933, 946, 951, 995, 1009, 1040, 1050, 1058, 1084, 1094, 1100, 1124, 1136, 1178, 1188, 1229, 1245, 1252, 1265, 1314, 1330, 1331, 1356, 1387, 1400, 1415, 1438, 1473, 1489, 1527, 1557, 1627, 1748, 3077, 3100, 3137, 3162, 3203, 3230, 3525, 3580, 3590, 3756
Zero-point energy: 535 kJ/mol
Entropy at 298.15 K (vibrations below 60 cm^-1 counted as 60): 511.0 J/(mol K)
Rotational constants (GHz): 1.226, 0.196, 0.182

OCCc1cc([C@@H](C/C=N/O)O[C@@H]2CCNN2)c[nH]1, C12H20N4O3

Harmonic vibrations (cm^-1): 23, 32, 36, 48, 53, 72, 87, 90, 131, 146, 153, 206, 222, 254, 272, 288, 307, 341, 358, 381, 397, 405, 435, 476, 503, 544, 557, 582, 636, 667, 685, 708, 746, 771, 789, 806, 827, 871, 884, 896, 910, 927, 932, 938, 965, 973, 976, 1008, 1018, 1019, 1031, 1049, 1094, 1098, 1114, 1124, 1137, 1143, 1152, 1176, 1204, 1217, 1223, 1237, 1259, 1270, 1280, 1314, 1322, 1325, 1334, 1353, 1356, 1361, 1380, 1393, 1398, 1432, 1440, 1448, 1457, 1469, 1472, 1483, 1484, 1506, 1507, 1518, 1551, 1630, 1703, 2998, 2998, 3030, 3040, 3047, 3048, 3057, 3101, 3109, 3117, 3123, 3135, 3140, 3231, 3278, 3490, 3533, 3672, 3774, 3844
Zero-point energy: 871 kJ/mol
Entropy at 298.15 K (vibrations below 60 cm^-1 counted as 60): 599.2 J/(mol K)
Rotational constants (GHz): 0.382, 0.287, 0.192

OCCc1cc([C@@H](C/C=N/O)O[C@H]2CCNN2)c[nH]1, C12H20N4O3

Harmonic vibrations (cm^-1): 29, 36, 46, 58, 69, 90, 106, 125, 130, 157, 172, 195, 221, 266, 280, 304, 341, 356, 367, 382, 416, 443, 457, 497, 515, 549, 558, 598, 633, 659, 683, 711, 748, 761, 787, 812, 841, 871, 886, 895, 908, 925, 930, 946, 961, 967, 984, 1002, 1008, 1018, 1028, 1047, 1095, 1096, 1112, 1119, 1132, 1136, 1154, 1183, 1200, 1222, 1227, 1242, 1260, 1263, 1294, 1307, 1323, 1326, 1336, 1360, 1360, 1363, 1385, 1394, 1397, 1420, 1443, 1450, 1470, 1473, 1480, 1483, 1490, 1505, 1506, 1515, 1555, 1634, 1699, 2991, 3004, 3039, 3054, 3059, 3061, 3068, 3100, 3110, 3119, 3119, 3127, 3141, 3253, 3256, 3491, 3532, 3678, 3701, 3775
Zero-point energy: 872 kJ/mol
Entropy at 298.15 K (vibrations below 60 cm^-1 counted as 60): 586.3 J/(mol K)
Rotational constants (GHz): 0.618, 0.221, 0.196

OCCc1cc([C@@H](C/C=N\O)O[C@@H]2CCNN2)c[nH]1, C12H20N4O3

Harmonic vibrations (cm^-1): 14, 27, 31, 37, 47, 58, 80, 88, 122, 141, 145, 188, 202, 252, 272, 296, 312, 331, 350, 368, 407, 437, 462, 489, 522, 577, 596, 629, 655, 670, 691, 700, 768, 770, 784, 796, 814, 874, 876, 888, 894, 912, 917, 940, 946, 964, 981, 994, 1008, 1021, 1035, 1064, 1097, 1099, 1100, 1114, 1123, 1131, 1150, 1164, 1194, 1228, 1243, 1255, 1262, 1268, 1298, 1311, 1316, 1328, 1333, 1334, 1356, 1363, 1375, 1382, 1392, 1404, 1448, 1450, 1460, 1465, 1475, 1480, 1482, 1506, 1509, 1525, 1558, 1633, 1706, 3017, 3020, 3034, 3057, 3060, 3068, 3069, 3071, 3101, 3121, 3126, 3138, 3192, 3233, 3269, 3489, 3512, 3653, 3846, 3859
Zero-point energy: 871 kJ/mol
Entropy at 298.15 K (vibrations below 60 cm^-1 counted as 60): 603.5 J/(mol K)
Rotational constants (GHz): 0.529, 0.195, 0.158